Geometry and vibrations (computed, gas phase, Å, at the energy minimum):

**CC(=O)NC(F)(F)c1ccsn1, C6H6F2N2OS**

18
CC(=O)NC(F)(F)c1ccsn1 C6H6F2N2OS
F -1.34 -0.60 -0.43
C -1.56 2.20 -1.39
H -0.94 1.81 -2.20
C 1.64 -3.04 1.19
H 0.44 -2.89 -0.62
H -1.94 3.18 -1.64
S 2.09 -1.92 2.38
N -0.12 1.18 0.35
H 1.96 -4.07 1.22
N 1.29 -0.66 1.70
C -0.77 2.31 -0.12
C 0.70 -1.06 0.60
C -0.09 -0.09 -0.23
C 0.87 -2.42 0.25
H -2.39 1.51 -1.26
H 0.40 1.29 1.20
F 0.45 -0.06 -1.50
O -0.68 3.34 0.51

Vibrational wavenumbers, cm⁻¹: 11, 35, 67, 104, 113, 170, 233, 293, 358, 378, 400, 482, 505, 522, 581, 609, 616, 668, 712, 778, 818, 831, 865, 879, 909, 931, 1014, 1064, 1069, 1085, 1107, 1252, 1284, 1337, 1390, 1416, 1448, 1485, 1493, 1522, 1564, 1781, 3071, 3149, 3182, 3242, 3258, 3590
Zero-point energy: 321 kJ/mol
Entropy at 298.15 K (vibrations below 60 cm^-1 counted as 60): 448.2 J/(mol K)
Rotational constants (GHz): 1.865, 0.484, 0.413

**COC=C=CC(F)(F)F, C5H5F3O**

14
COC=C=CC(F)(F)F C5H5F3O
H -2.26 -0.49 -0.07
C 0.81 0.28 -1.17
H -2.84 -0.72 1.60
C -1.97 -0.55 0.99
F 0.91 2.61 -1.04
C 0.41 -0.65 -0.34
H 0.62 0.24 -2.23
C 0.06 -1.59 0.51
H 0.71 -2.42 0.72
H -1.49 0.38 1.28
F 2.77 1.56 -1.33
F 1.79 1.51 0.59
O -1.10 -1.65 1.20
C 1.58 1.49 -0.72

Vibrational wavenumbers, cm⁻¹: 32, 66, 98, 159, 206, 289, 325, 369, 403, 453, 536, 581, 675, 728, 810, 856, 904, 952, 1083, 1168, 1178, 1185, 1214, 1266, 1312, 1355, 1455, 1496, 1498, 1512, 2034, 3030, 3100, 3167, 3172, 3209
Zero-point energy: 250 kJ/mol
Entropy at 298.15 K (vibrations below 60 cm^-1 counted as 60): 398.2 J/(mol K)
Rotational constants (GHz): 3.546, 0.808, 0.762

**N#CCc1nc[nH]c1C[C@@H]1CCCC[C@H]2CC[C@@H]3COCC[C@]231, C19H27N3O**

50
N#CCc1nc[nH]c1C[C@@H]1CCCC[C@H]2CC[C@@H]3COCC[C@]231 C19H27N3O
H -0.51 2.24 -1.84
H -2.26 0.34 -2.72
H -2.70 -0.95 -3.83
H 1.67 -1.48 -0.86
H -2.37 0.42 2.83
H 1.99 1.49 -0.26
C -0.63 -2.23 2.03
C 1.67 -2.03 1.98
H 2.56 -2.30 2.54
H -1.66 1.83 0.64
H -1.45 -0.66 3.86
C -2.50 -1.52 -1.83
H 1.66 -2.62 1.06
C -0.82 2.39 1.08
H -1.70 -0.74 0.98
H 0.46 0.75 3.84
C 0.29 0.12 -0.37
C 0.44 -1.16 -2.54
C 0.63 -1.22 -1.06
H -0.58 -2.82 1.11
C -0.91 -0.76 1.73
H 1.12 1.95 1.87
H 0.94 3.21 -1.82
H 1.61 -1.28 -5.57
N -0.30 -0.97 -4.68
N -2.81 -2.17 -0.92
C 0.35 2.52 -1.22
C -2.08 -0.71 -2.97
H 0.71 3.75 0.50
H 0.02 -2.01 -0.65
C 1.66 -0.54 1.69
O 0.56 -2.40 2.78
C -0.14 3.25 0.02
H 1.61 0.94 -1.88
N 1.49 -1.32 -3.43
H -1.44 -2.63 2.64
H 2.44 -1.51 -3.18
C 1.16 1.26 -0.94
C -1.38 0.00 3.00
C -0.65 -0.95 -3.35
H -0.83 4.05 -0.29
C -0.36 1.12 3.22
H -0.74 0.34 -0.65
C 0.99 -1.19 -4.69
H -0.78 1.99 3.72
H 2.46 -0.30 0.99
C 0.15 1.45 1.81
C 0.32 0.04 1.17
H 1.92 -0.03 2.62
H -1.27 3.05 1.82

Vibrational wavenumbers, cm⁻¹: 23, 47, 56, 62, 72, 98, 120, 131, 158, 176, 181, 227, 246, 262, 280, 299, 304, 332, 350, 355, 363, 394, 408, 430, 447, 471, 480, 506, 526, 528, 545, 602, 650, 674, 691, 701, 728, 749, 782, 805, 814, 820, 830, 847, 870, 892, 895, 920, 938, 940, 942, 949, 957, 959, 994, 1005, 1018, 1028, 1052, 1068, 1077, 1086, 1103, 1109, 1114, 1122, 1127, 1141, 1148, 1162, 1177, 1194, 1198, 1224, 1233, 1237, 1243, 1262, 1268, 1269, 1273, 1285, 1300, 1310, 1322, 1330, 1336, 1340, 1345, 1354, 1355, 1358, 1367, 1377, 1388, 1389, 1392, 1397, 1400, 1403, 1411, 1427, 1469, 1479, 1483, 1487, 1489, 1492, 1496, 1500, 1504, 1508, 1516, 1520, 1524, 1634, 2296, 2998, 3008, 3009, 3012, 3014, 3019, 3023, 3026, 3030, 3042, 3046, 3047, 3053, 3060, 3061, 3062, 3067, 3071, 3080, 3090, 3096, 3100, 3107, 3109, 3111, 3265, 3664
Zero-point energy: 1161 kJ/mol
Entropy at 298.15 K (vibrations below 60 cm^-1 counted as 60): 605.3 J/(mol K)
Rotational constants (GHz): 0.390, 0.211, 0.187

**COC(=O)c1ccc(-c2ccc(N)cc2)cc1, C14H13NO2**

30
COC(=O)c1ccc(-c2ccc(N)cc2)cc1 C14H13NO2
N -2.40 -4.31 -3.31
C -2.61 -2.72 -1.49
H 1.96 5.38 3.01
H -3.64 -3.01 -1.36
C 1.27 1.70 0.22
H -0.24 0.98 3.16
H -3.19 -4.79 -2.92
C -1.84 -3.35 -2.47
C -2.06 -1.73 -0.69
C 2.78 4.79 2.59
C -0.73 -1.32 -0.85
O 1.19 2.99 3.62
C 0.03 -1.95 -1.84
H 3.38 5.39 1.93
H 1.06 -1.67 -1.97
H -1.18 -0.85 1.78
H 1.96 2.41 -0.21
C -0.51 -2.95 -2.64
O 2.25 3.73 1.79
H -1.74 -4.95 -3.72
C 0.92 1.80 1.57
H 3.37 4.38 3.41
C 0.03 0.89 2.12
H -2.68 -1.24 0.05
C 1.45 2.88 2.45
C -0.16 -0.25 -0.01
C -0.51 -0.13 1.34
C 0.74 0.68 -0.55
H 0.10 -3.42 -3.39
H 1.00 0.62 -1.60

Vibrational wavenumbers, cm⁻¹: 37, 47, 67, 77, 110, 144, 161, 185, 221, 237, 287, 324, 341, 381, 414, 417, 421, 434, 488, 520, 548, 600, 626, 641, 653, 715, 737, 742, 788, 830, 834, 841, 849, 861, 880, 958, 975, 988, 1001, 1008, 1021, 1038, 1050, 1092, 1127, 1147, 1148, 1186, 1198, 1204, 1225, 1293, 1310, 1319, 1320, 1332, 1339, 1359, 1431, 1470, 1479, 1496, 1509, 1538, 1571, 1608, 1631, 1657, 1658, 1674, 1775, 3065, 3147, 3171, 3171, 3178, 3186, 3187, 3191, 3192, 3210, 3219, 3569, 3672
Zero-point energy: 633 kJ/mol
Entropy at 298.15 K (vibrations below 60 cm^-1 counted as 60): 512.3 J/(mol K)
Rotational constants (GHz): 2.145, 0.166, 0.156

**C=C[C@@H](O/C=C\c1ccccc1)[S@](C)=O, C12H14O2S**

29
C=C[C@@H](O/C=C\c1ccccc1)[S@](C)=O C12H14O2S
H 1.76 2.46 0.40
H 2.32 0.49 1.56
C 0.50 -3.32 -0.31
C 1.21 1.57 0.11
C 1.57 0.47 0.78
H -1.10 -0.24 1.70
C -1.75 2.27 -2.89
H -0.51 -0.28 -1.03
C 1.30 -1.76 1.46
C -1.58 0.99 -2.38
C -0.62 0.73 -1.41
H 2.34 -1.69 1.81
H 0.29 -2.51 -0.98
H -1.91 -0.99 3.11
O 1.02 -0.76 0.53
C -0.94 3.30 -2.40
H -1.06 4.31 -2.79
H 0.30 -4.33 -0.65
H -2.20 0.18 -2.75
H -2.49 2.47 -3.64
C 0.19 1.75 -0.91
C 0.01 3.04 -1.43
C -1.21 -1.15 2.30
C 1.00 -3.11 0.91
S 0.36 -1.54 3.06
H 0.63 3.85 -1.06
H -1.53 -1.98 1.68
O 0.88 -0.28 3.66
H 1.21 -3.94 1.57

Vibrational wavenumbers, cm⁻¹: 15, 31, 46, 79, 82, 97, 183, 188, 196, 201, 262, 285, 297, 334, 350, 406, 411, 472, 519, 542, 567, 605, 629, 688, 705, 740, 743, 782, 792, 824, 856, 924, 932, 950, 959, 968, 989, 993, 1003, 1011, 1018, 1021, 1052, 1100, 1105, 1112, 1173, 1176, 1204, 1224, 1238, 1284, 1321, 1330, 1335, 1362, 1373, 1448, 1452, 1455, 1467, 1483, 1532, 1621, 1650, 1691, 1707, 3017, 3049, 3157, 3161, 3165, 3173, 3177, 3180, 3182, 3193, 3204, 3206, 3236, 3258
Zero-point energy: 610 kJ/mol
Entropy at 298.15 K (vibrations below 60 cm^-1 counted as 60): 519.6 J/(mol K)
Rotational constants (GHz): 0.989, 0.295, 0.266

**C=C(C)C[SiH2]c1ccco1, C8H12OSi**

22
C=C(C)C[SiH2]c1ccco1 C8H12OSi
C 1.10 0.52 1.57
C -0.65 -0.81 -3.02
H -0.71 -2.37 -1.40
H -0.45 -0.69 3.44
C -1.13 1.47 0.80
H -2.21 1.43 0.99
H 3.04 -0.86 0.19
C -1.00 -0.07 2.74
C 0.14 0.29 -3.09
H 1.61 0.33 2.52
O 0.96 0.36 -2.01
C 0.69 -0.73 -1.22
Si 1.58 -0.88 0.41
C -0.29 -1.47 -1.80
H -2.08 -0.02 2.86
H -1.39 -1.11 -3.74
H 1.17 -2.17 0.98
H -0.80 2.50 0.88
C -0.38 0.60 1.77
H 0.25 1.08 -3.81
H -0.95 1.15 -0.23
H 1.50 1.45 1.17

Vibrational wavenumbers, cm⁻¹: 29, 53, 59, 96, 162, 190, 196, 270, 374, 416, 444, 488, 557, 606, 636, 670, 704, 729, 764, 818, 839, 857, 880, 888, 897, 900, 920, 953, 994, 1021, 1026, 1067, 1099, 1139, 1150, 1190, 1192, 1237, 1315, 1400, 1414, 1444, 1455, 1488, 1497, 1501, 1594, 1697, 2242, 2258, 3029, 3034, 3087, 3091, 3126, 3140, 3230, 3253, 3265, 3286
Zero-point energy: 463 kJ/mol
Entropy at 298.15 K (vibrations below 60 cm^-1 counted as 60): 438.3 J/(mol K)
Rotational constants (GHz): 1.888, 0.760, 0.668